## Effects of one substituent, calculated (isolated molecules, 298.15 K, machine-learned potential, ±0.02 eV)

### Loss of carbon dioxide

substituent,molecule,product,reaction enthalpy (eV)
cyanomethyl,N#CCCC(C#N)C(=O)O,N#CCCCC#N + O=C=O,-0.490
2-hydroxyethyl,N#CC(CCCO)C(=O)O,N#CCCCCO + O=C=O,-0.476
dihydroxyboryl,N#CC(CB(O)O)C(=O)O,N#CCCB(O)O + O=C=O,-0.426
4-cyanophenyl,N#Cc1ccc(CC(C#N)C(=O)O)cc1,N#CCCc1ccc(C#N)cc1 + O=C=O,-0.467
acetamido,CC(=O)NCC(C#N)C(=O)O,CC(=O)NCCC#N + O=C=O,-0.461
4-methoxyphenyl,COc1ccc(CC(C#N)C(=O)O)cc1,COc1ccc(CCC#N)cc1 + O=C=O,-0.457
H,CC(C#N)C(=O)O,CCC#N + O=C=O,-0.477

### Proton affinity

substituent,molecule,product,proton affinity (eV)
methylsulfonyl,CSCC(=O)SCS(C)(=O)=O,CSCC(=[OH+])SCS(C)(=O)=O,8.772
methoxymethyl,COCCSC(=O)CSC,COCCSC(=[OH+])CSC,9.294
H,CSCC(=O)SC,CSCC(=[OH+])SC,8.905
carboxymethyl,CSCC(=O)SCCC(=O)O,CSCC(=[OH+])SCCC(=O)O,9.149
4-cyanophenyl,CSCC(=O)SCc1ccc(C#N)cc1,CSCC(=[OH+])SCc1ccc(C#N)cc1,8.742
4-chlorophenyl,CSCC(=O)SCc1ccc(Cl)cc1,CSCC(=[OH+])SCc1ccc(Cl)cc1,8.911
cyclopropyl,CSCC(=O)SCC1CC1,CSCC(=[OH+])SCC1CC1,9.030
2-hydroxyethyl,CSCC(=O)SCCCO,CSCC(=[OH+])SCCCO,9.208